Tautomers (calculated, isolated molecules, 298.15 K, ±0.7 kcal/mol)

tautomer A	tautomer B	ΔH (A to B) (kcal/mol)	ΔG (A to B) (kcal/mol)
CC(C)c1nc2cc(C3CC3)ccc2[nH]1	CC(C)c1nc2ccc(C3CC3)cc2[nH]1	-0.2	-0.2
CC(C)=C1Nc2ccc(C3CC3)cc2N1	CC(C)c1nc2ccc(C3CC3)cc2[nH]1	-20.8	-19.0
C=Cc1ccc(C(=N)O)cn1	C=Cc1ccc(C(N)=O)cn1	-11.5	-11.8